## Reaction energies, computed (isolated molecules, 298.15 K, ±3 kJ/mol)

reaction: ΔH (kJ/mol) | ΔG (kJ/mol)
COc1nc2ccc(C#N)cc2[nH]1 + nitric acid, O[N+](=O)[O-] -> COc1nc2cc([N+](=O)[O-])c(C#N)cc2[nH]1 + water, O: -102 | -96
COc1nc2ccc(C#N)cc2[nH]1 + water, O -> COc1nc2ccc(C(N)=O)cc2[nH]1: -73 | -26
COc1nc2ccc(C#N)cc2[nH]1 + methane, C -> hydrogen cyanide, C#N + COc1nc2ccc(C)cc2[nH]1: 45 | 40
COc1nc2ccc(C#N)cc2[nH]1 + chlorine, ClCl -> COc1nc2c(Cl)cc(C#N)cc2[nH]1 + hydrogen chloride, Cl: -115 | -113